Conformers (calculated, isolated molecules, atoms numbered as in the SMILES, hydrogens last, machine-learned potential, ±0.4 kJ/mol):

COB(O)[C@@H]1CS[C@@H]2CN[C@@H](C(=O)CS(=O)(=O)c3nnn[nH]3)C[C@@H]21:

| conformer | shape | ΔE (kJ/mol) |
| --- | --- | --- |
| 1 | C1-O2-B3-O4 0°; O2-B3-O4-H28 180°; O2-B3-C5-C6 3°; N10-C11-C12-O13 153°; C11-C12-C14-S15 159°; S7 on C8 axial; C12 on C11 axial; C5 on C24 equatorial | 0.00 |
| 2 | C1-O2-B3-O4 -1°; O2-B3-O4-H28 -179°; O2-B3-C5-C6 161°; N10-C11-C12-O13 140°; C11-C12-C14-S15 142°; S7 on C8 axial; C12 on C11 axial; C5 on C24 equatorial | 4.06 |
| 3 | C1-O2-B3-O4 0°; O2-B3-O4-H28 -180°; O2-B3-C5-C6 5°; N10-C11-C12-O13 76°; C11-C12-C14-S15 -54°; S7 on C8 equatorial; C12 on C11 equatorial; C5 on C24 axial; hydrogen bond O4-H···O16 2.27 Å; hydrogen bond N22-H···O4 1.79 Å | 19.17 |
| 4 | C1-O2-B3-O4 -177°; O2-B3-O4-H28 1°; O2-B3-C5-C6 -154°; N10-C11-C12-O13 -148°; C11-C12-C14-S15 130°; S7 on C8 equatorial; C12 on C11 equatorial; C5 on C24 axial | 28.49 |
| 5 | C1-O2-B3-O4 4°; O2-B3-O4-H28 1°; O2-B3-C5-C6 -159°; N10-C11-C12-O13 -143°; C11-C12-C14-S15 131°; S7 on C8 equatorial; C12 on C11 equatorial; C5 on C24 axial | 29.54 |

COB(O)[C@@H]1CS[C@@H]2CN[C@@H](C(=O)CS(=O)(=O)c3nnn[nH]3)C[C@H]21:

| conformer | shape | ΔE (kJ/mol) |
| --- | --- | --- |
| 1 | C1-O2-B3-O4 2°; O2-B3-O4-H28 180°; O2-B3-C5-C6 93°; N10-C11-C12-O13 54°; C11-C12-C14-S15 63°; S7 on C8 equatorial; C12 on C11 equatorial; C5 on C24 equatorial; hydrogen bond N22-H···N10 1.85 Å | 0.00 |
| 2 | C1-O2-B3-O4 -1°; O2-B3-O4-H28 178°; O2-B3-C5-C6 98°; N10-C11-C12-O13 -148°; C11-C12-C14-S15 150°; S7 on C8 equatorial; C12 on C11 equatorial; C5 on C24 equatorial | 12.36 |
| 3 | C1-O2-B3-O4 2°; O2-B3-O4-H28 1°; O2-B3-C5-C6 -159°; N10-C11-C12-O13 38°; C11-C12-C14-S15 -144°; S7 on C8 equatorial; C12 on C11 equatorial; C5 on C24 equatorial | 18.77 |
| 4 | C1-O2-B3-O4 -2°; O2-B3-O4-H28 5°; O2-B3-C5-C6 26°; N10-C11-C12-O13 83°; C11-C12-C14-S15 -104°; S7 on C8 equatorial; C12 on C11 equatorial; C5 on C24 equatorial | 18.86 |
| 5 | C1-O2-B3-O4 0°; O2-B3-O4-H28 -1°; O2-B3-C5-C6 106°; N10-C11-C12-O13 104°; C11-C12-C14-S15 76°; S7 on C8 equatorial; C12 on C11 equatorial; C5 on C24 equatorial | 19.95 |

COB(O)[C@@H]1CS[C@@H]2CN[C@H](C(=O)CS(=O)(=O)c3nnn[nH]3)C[C@H]21:

| conformer | shape | ΔE (kJ/mol) |
| --- | --- | --- |
| 1 | C1-O2-B3-O4 3°; O2-B3-O4-H28 -180°; O2-B3-C5-C6 105°; N10-C11-C12-O13 21°; C11-C12-C14-S15 170°; S7 on C8 equatorial; C12 on C11 axial; C5 on C24 equatorial | 0.00 |
| 2 | C1-O2-B3-O4 -3°; O2-B3-O4-H28 -179°; O2-B3-C5-C6 51°; N10-C11-C12-O13 -150°; C11-C12-C14-S15 69°; S7 on C8 equatorial; C12 on C11 axial; C5 on C24 equatorial; hydrogen bond N10-H···O16 2.26 Å | 17.92 |
| 3 | C1-O2-B3-O4 1°; O2-B3-O4-H28 179°; O2-B3-C5-C6 -160°; N10-C11-C12-O13 -170°; C11-C12-C14-S15 83°; S7 on C8 equatorial; C12 on C11 axial; C5 on C24 equatorial | 20.17 |
| 4 | C1-O2-B3-O4 0°; O2-B3-O4-H28 179°; O2-B3-C5-C6 87°; N10-C11-C12-O13 -144°; C11-C12-C14-S15 -135°; S7 on C8 equatorial; C12 on C11 axial; C5 on C24 equatorial | 22.18 |
| 5 | C1-O2-B3-O4 0°; O2-B3-O4-H28 -1°; O2-B3-C5-C6 97°; N10-C11-C12-O13 -174°; C11-C12-C14-S15 86°; S7 on C8 equatorial; C12 on C11 axial; C5 on C24 equatorial; hydrogen bond N22-H···O13 1.88 Å | 24.99 |

COB(O)[C@@H]1CS[C@H]2CN[C@@H](C(=O)CS(=O)(=O)c3nnn[nH]3)C[C@@H]21:

| conformer | shape | ΔE (kJ/mol) |
| --- | --- | --- |
| 1 | C1-O2-B3-O4 -1°; O2-B3-O4-H28 0°; O2-B3-C5-C6 -43°; N10-C11-C12-O13 104°; C11-C12-C14-S15 115°; S7 on C8 equatorial; C12 on C11 axial; C5 on C24 equatorial | 0.00 |
| 2 | C1-O2-B3-O4 0°; O2-B3-O4-H28 -1°; O2-B3-C5-C6 3°; N10-C11-C12-O13 139°; C11-C12-C14-S15 -73°; S7 on C8 equatorial; C12 on C11 axial; C5 on C24 equatorial | 0.62 |
| 3 | C1-O2-B3-O4 2°; O2-B3-O4-H28 179°; O2-B3-C5-C6 114°; N10-C11-C12-O13 154°; C11-C12-C14-S15 102° | 2.44 |
| 4 | C1-O2-B3-O4 -2°; O2-B3-O4-H28 0°; O2-B3-C5-C6 7°; N10-C11-C12-O13 121°; C11-C12-C14-S15 95°; S7 on C8 equatorial; C12 on C11 axial; C5 on C24 equatorial; hydrogen bond N10-H···O17 2.27 Å | 11.06 |
| 5 | C1-O2-B3-O4 -2°; O2-B3-O4-H28 1°; O2-B3-C5-C6 -52°; N10-C11-C12-O13 21°; C11-C12-C14-S15 -134° | 14.61 |

CC(=O)Nc1ccc2ccc(C=O)cc2n1:

| conformer | shape | ΔE (kJ/mol) |
| --- | --- | --- |
| 1 | C1-C2-N4-C5 179°; C2-N4-C5-C6 1°; C10-C11-C12-O13 0° | 0.00 |
| 2 | C1-C2-N4-C5 -178°; C2-N4-C5-C6 -1°; C10-C11-C12-O13 -180° | 4.71 |
| 3 | C1-C2-N4-C5 0°; C2-N4-C5-C6 180°; C10-C11-C12-O13 0° | 13.18 |
| 4 | C1-C2-N4-C5 1°; C2-N4-C5-C6 179°; C10-C11-C12-O13 -179° | 17.52 |
| 5 | C1-C2-N4-C5 -1°; C2-N4-C5-C6 1°; C10-C11-C12-O13 0° | 21.70 |

C[Si](C)(C)[C@@H]1CCCCC[C@@H]1NC(=O)Cc1cnsc1:

| conformer | shape | ΔE (kJ/mol) |
| --- | --- | --- |
| 1 | C1-Si2-C5-C6 -50°; C10-C11-N12-C13 106°; C11-N12-C13-O14 -1°; N12-C13-C15-C16 2°; C13-C15-C16-C17 84° | 0.00 |
| 2 | C1-Si2-C5-C6 -173°; C10-C11-N12-C13 112°; C11-N12-C13-O14 -2°; N12-C13-C15-C16 3°; C13-C15-C16-C17 85° | 0.17 |
| 3 | C1-Si2-C5-C6 -65°; C10-C11-N12-C13 102°; C11-N12-C13-O14 6°; N12-C13-C15-C16 21°; C13-C15-C16-C17 77° | 1.68 |
| 4 | C1-Si2-C5-C6 174°; C10-C11-N12-C13 91°; C11-N12-C13-O14 9°; N12-C13-C15-C16 0°; C13-C15-C16-C17 -105° | 3.74 |
| 5 | C1-Si2-C5-C6 52°; C10-C11-N12-C13 92°; C11-N12-C13-O14 10°; N12-C13-C15-C16 92°; C13-C15-C16-C17 57° | 8.41 |